Heats of reaction (computed, gas phase, 298.15 K, ±0.02 eV)

reaction	type	heat of reaction (eV)	Gibbs energy of reaction (eV)	log10 K
CC(=N)CCO + C -> CCC(C)=N + CO	exchange of groups with methane	0.384	0.267	-4.5
CC(=N)CCO + ClCl -> CC(=N)C(Cl)CO + Cl	chlorination of a saturated carbon	-1.246	-1.220	20.6
CC(=N)CN + ClCl -> N=C(CN)CCl + Cl	chlorination of a saturated carbon	-1.151	-1.150	19.4
CC(=N)CN + ClCl -> CC(=N)C(N)Cl + Cl	chlorination of a saturated carbon	-1.470	-1.440	24.3
CC(=N)CO + C -> CC=N + CCO	exchange of groups with methane	0.457	0.371	-6.3
CC(=N)CO + [H][H] -> CC(N)CO	hydrogenation of the C=N bond	-0.862	-0.462	7.8
CC(=N)Cc1ccccc1 + ClCl -> N=C(CCl)Cc1ccccc1 + Cl	chlorination of a saturated carbon	-1.161	-1.123	19.0
CC(=N)Cc1ccccc1 + [H][H] -> CC(N)Cc1ccccc1	hydrogenation of the C=N bond	-0.898	-0.503	8.5
CC(=N)Cl + [H][H] -> CC(N)Cl	hydrogenation of the C=N bond	-0.953	-0.570	9.6
CC(=N)Cl + ClCl -> N=C(Cl)CCl + Cl	chlorination of a saturated carbon	-1.008	-0.992	16.8
CC(=N)N(C)C + [H][H] -> CC(N)N(C)C	hydrogenation of the C=N bond	-0.540	-0.146	2.5
CC(=N)N(C)C + ClCl -> CC(=N)N(C)CCl + Cl	chlorination of a saturated carbon	-1.443	-1.412	23.9
CC(=N)O + C -> CC + N=CO	exchange of groups with methane	0.380	0.358	-6.1
CC(=N)O + ClCl -> N=C(O)CCl + Cl	chlorination of a saturated carbon	-1.108	-1.083	18.3
CC(=N)OC(F)(F)F + [H][H] -> CC(N)OC(F)(F)F	hydrogenation of the C=N bond	-0.991	-0.612	10.4
CC(=N)OC(F)(F)F + C -> CC + N=COC(F)(F)F	exchange of groups with methane	0.384	0.331	-5.6
CC(=N)Oc1ccccc1 + ClCl -> CC(=N)Oc1ccccc1Cl + Cl	chlorination of the aromatic ring	-1.213	-1.187	20.1
CC(=N)Oc1ccccc1 + ClCl -> CC(=N)Oc1cccc(Cl)c1 + Cl	chlorination of the aromatic ring	-1.246	-1.221	20.6
CC(=N)S + C -> CC + N=CS	exchange of groups with methane	0.361	0.346	-5.8
CC(=N)S + [H][H] -> CC(N)S	hydrogenation of the C=N bond	-0.827	-0.446	7.5
CC(=N)S(C)(=O)=O + [H][H] -> CC(N)S(C)(=O)=O	hydrogenation of the C=N bond	-1.167	-0.775	13.1
CC(=N)S(C)(=O)=O + ClCl -> CS(=O)(=O)C(=N)CCl + Cl	chlorination of a saturated carbon	-1.112	-1.087	18.4
CC(=N)[N+](=O)[O-] + ClCl -> N=C(CCl)[N+](=O)[O-] + Cl	chlorination of a saturated carbon	-0.955	-0.935	15.8
CC(=N)[N+](=O)[O-] + 3 [H][H] -> CC(=N)N + 2 O	reduction of the nitro group with hydrogen	-5.020	-4.881	82.5